## Calculated conformers (isolated molecules, atoms numbered as in the SMILES, hydrogens last, from a machine-learned potential, ±0.1 kcal/mol)

### CC(=O)C/C(=C/CCl)C1CC1

conformer: shape | energy above the lowest (kcal/mol)
1: C1-C2-C4-C5 -170°; C2-C4-C5-C6 -115°; C5-C6-C7-Cl8 110°; C4-C5-C9-C10 62° | 0.00
2: C1-C2-C4-C5 -178°; C2-C4-C5-C6 -113°; C5-C6-C7-Cl8 110°; C4-C5-C9-C10 63° | 0.03
3: C1-C2-C4-C5 -59°; C2-C4-C5-C6 106°; C5-C6-C7-Cl8 108°; C4-C5-C9-C10 67° | 0.63
4: C1-C2-C4-C5 -62°; C2-C4-C5-C6 119°; C5-C6-C7-Cl8 -110°; C4-C5-C9-C10 -64° | 0.68

### CC(=O)C/C(=C\CCl)C1CC1

1: C1-C2-C4-C5 159°; C2-C4-C5-C6 85°; C5-C6-C7-Cl8 109°; C4-C5-C9-C10 153° | 0.00
2: C1-C2-C4-C5 141°; C2-C4-C5-C6 87°; C5-C6-C7-Cl8 109°; C4-C5-C9-C10 153° | 0.14
3: C1-C2-C4-C5 66°; C2-C4-C5-C6 -116°; C5-C6-C7-Cl8 96°; C4-C5-C9-C10 158° | 0.19
4: C1-C2-C4-C5 177°; C2-C4-C5-C6 107°; C5-C6-C7-Cl8 102°; C4-C5-C9-C10 -151° | 0.44
5: C1-C2-C4-C5 54°; C2-C4-C5-C6 62°; C5-C6-C7-Cl8 -108°; C4-C5-C9-C10 89° | 0.52

### CC(=O)C/C(=C/CN)C1CC1

1: C1-C2-C4-C5 171°; C2-C4-C5-C6 113°; C5-C6-C7-N8 132°; C6-C7-N8-H20 -66°; C4-C5-C9-C10 -61° | 0.00
2: C1-C2-C4-C5 64°; C2-C4-C5-C6 -117°; C5-C6-C7-N8 122°; C6-C7-N8-H20 -66°; C4-C5-C9-C10 60° | 0.12
3: C1-C2-C4-C5 60°; C2-C4-C5-C6 -117°; C5-C6-C7-N8 116°; C6-C7-N8-H20 62°; C4-C5-C9-C10 60° | 0.33
4: C1-C2-C4-C5 169°; C2-C4-C5-C6 97°; C5-C6-C7-N8 115°; C6-C7-N8-H20 -53°; C4-C5-C9-C10 48° | 0.50

### CC(=O)C/C(=C\CN)C1CC1

1: C1-C2-C4-C5 160°; C2-C4-C5-C6 82°; C5-C6-C7-N8 -104°; C6-C7-N8-H20 -62°; C4-C5-C9-C10 79° | 0.00
2: C1-C2-C4-C5 -159°; C2-C4-C5-C6 -83°; C5-C6-C7-N8 103°; C6-C7-N8-H20 -52°; C4-C5-C9-C10 82° | 0.71
3: C1-C2-C4-C5 -82°; C2-C4-C5-C6 100°; C5-C6-C7-N8 122°; C6-C7-N8-H20 63°; C4-C5-C9-C10 -88° | 1.16
4: C1-C2-C4-C5 61°; C2-C4-C5-C6 74°; C5-C6-C7-N8 133°; C6-C7-N8-H20 175°; C4-C5-C9-C10 -84° | 1.45
5: C1-C2-C4-C5 -173°; C2-C4-C5-C6 -107°; C5-C6-C7-N8 -121°; C6-C7-N8-H20 54°; C4-C5-C9-C10 150° | 1.74